Computed reaction enthalpies from bond strengths (isolated molecules, 298.15 K, bond dissociation enthalpies in kJ/mol, machine-learned potential, ±2 kJ/mol):

CSCN(C)C(=O)CCl + methane (C) → ethane (CC) + CSCNC(=O)CCl; broken C-N in CSCN(C)C(=O)CCl 376, C-H in methane (C) 438; formed C-C in ethane (CC) 377, N-H in CSCNC(=O)CCl 459; ΔH 814 - 836 = -22 kJ/mol

C=CC1CCCC(NC(C)=O)N1 + hydrogen sulfide (S) → CC(=O)NS + C=CC1CCCCN1; broken N-C in C=CC1CCCC(NC(C)=O)N1 385, S-H in hydrogen sulfide (S) 380; formed N-S in CC(=O)NS 304, C-H in C=CC1CCCCN1 385; ΔH 765 - 689 = 76 kJ/mol